Enthalpies of homolysis (computed, isolated molecules, 298.15 K, ±0.6 kcal/mol)

OCCC1(SCc2cn[nH]c2)CCCC1:

bond: radicals formed | enthalpy of homolysis (kcal/mol)
- C-S: OCCC1([S])CCCC1 + [CH2]c1cn[nH]c1 | 64.3
- C-S: OCC[C]1CCCC1 + [S]Cc1cn[nH]c1 | 71.9
- C-C: [CH2]CO + c1n[nH]cc1CS[C]1CCCC1 | 81.9
- C-H: OCCC1(S[CH]c2cn[nH]c2)CCCC1 + [H] (hydrogen atom) | 86.3
- C-C: [CH2]O + [CH2]C1(SCc2cn[nH]c2)CCCC1 | 87.3
- C-H: O[CH]CC1(SCc2cn[nH]c2)CCCC1 + [H] (hydrogen atom) | 93.6
- C-H: OCCC1(SCc2cn[nH]c2)[CH]CCC1 + [H] (hydrogen atom) | 95.5
- C-O: [OH] (hydroxyl radical) + [CH2]CC1(SCc2cn[nH]c2)CCCC1 | 95.7
- C-H: OCCC1(SCc2cn[nH]c2)C[CH]CC1 + [H] (hydrogen atom) | 95.8
- C-H: OC[CH]C1(SCc2cn[nH]c2)CCCC1 + [H] (hydrogen atom) | 97.9
- C-C: [CH2]SC1(CCO)CCCC1 + [c]1cn[nH]c1 | 103.6
- O-H: [O]CCC1(SCc2cn[nH]c2)CCCC1 + [H] (hydrogen atom) | 103.7
- N-H: OCCC1(SCC2=C[N]N=C2)CCCC1 + [H] (hydrogen atom) | 107.5
- C-H: OCCC1(SCc2[c]n[nH]c2)CCCC1 + [H] (hydrogen atom) | 117.5
- C-H: OCCC1(SCc2[c][nH]nc2)CCCC1 + [H] (hydrogen atom) | 119.8

COC(=O)NCC(F)(F)F:

- C-O: [CH3] (methyl radical) + [O]C(=O)NCC(F)(F)F | 89.1
- C-C: [CH2]NC(=O)OC + F[C](F)F | 93.1
- C-H: COC(=O)N[CH]C(F)(F)F + [H] (hydrogen atom) | 95.0
- C-N: COC([NH])=O + [CH2]C(F)(F)F | 97.2
- C-H: [CH2]OC(=O)NCC(F)(F)F + [H] (hydrogen atom) | 99.7
- C-O: C[O] (methoxy radical) + O=[C]NCC(F)(F)F | 100.8
- C-N: CO[C]=O + [NH]CC(F)(F)F | 102.4
- N-H: COC(=O)[N]CC(F)(F)F + [H] (hydrogen atom) | 109.6
- C-F: COC(=O)NC[C](F)F + [F] (fluorine atom) | 127.9

CSc1c[nH]c(CO)c1:

- C-S: [CH3] (methyl radical) + OCc1cc([S])c[nH]1 | 62.8
- C-O: [CH2]c1cc(SC)c[nH]1 + [OH] (hydroxyl radical) | 80.2
- C-H: CSc1c[nH]c([CH]O)c1 + [H] (hydrogen atom) | 84.0
- N-H: CSC1=C[N]C(CO)=C1 + [H] (hydrogen atom) | 88.0
- C-S: C[S] + OCc1c[c]c[nH]1 | 92.6
- C-H: [CH2]Sc1c[nH]c(CO)c1 + [H] (hydrogen atom) | 94.1
- O-H: CSc1c[nH]c(C[O])c1 + [H] (hydrogen atom) | 105.5
- C-C: CSc1c[c][nH]c1 + [CH2]O | 107.6
- C-H: CSc1[c]c(CO)[nH]c1 + [H] (hydrogen atom) | 120.0
- C-H: CSc1[c][nH]c(CO)c1 + [H] (hydrogen atom) | 120.5

NC(=O)c1ncc(Cc2ccccc2)cn1:

- C-H: NC(=O)c1ncc([CH]c2ccccc2)cn1 + [H] (hydrogen atom) | 82.8
- C-C: [CH2]c1cnc(C(N)=O)nc1 + [c]1ccccc1 (phenyl radical) | 90.7
- C-C: NC(=O)c1nc[c]cn1 + [CH2]c1ccccc1 (benzyl radical) | 93.3
- C-C: N[C]=O + [c]1ncc(Cc2ccccc2)cn1 | 96.8
- C-N: [NH2] (amino radical) + O=[C]c1ncc(Cc2ccccc2)cn1 | 102.2
- C-H: NC(=O)c1n[c]c(Cc2ccccc2)cn1 + [H] (hydrogen atom) | 106.5
- C-H: NC(=O)c1ncc(Cc2[c]cccc2)cn1 + [H] (hydrogen atom) | 112.7
- C-H: NC(=O)c1ncc(Cc2c[c]ccc2)cn1 + [H] (hydrogen atom) | 112.8
- C-H: NC(=O)c1ncc(Cc2cc[c]cc2)cn1 + [H] (hydrogen atom) | 113.1
- N-H: [NH]C(=O)c1ncc(Cc2ccccc2)cn1 + [H] (hydrogen atom) | 115.3